**Computed effects of one substituent (gas phase, 298.15 K, from a machine-learned potential, ±0.6 kcal/mol)**

Bond dissociation enthalpy:

substituent	molecule	product	bond dissociation enthalpy (kcal/mol)
H	O=CCCc1ccccc1	O=C[CH]Cc1ccccc1 + [H]	90.5
2-thienyl	O=CC(Cc1ccccc1)c1cccs1	O=C[C](Cc1ccccc1)c1cccs1 + [H]	77.3
vinyl	C=CC(C=O)Cc1ccccc1	C=C[C](C=O)Cc1ccccc1 + [H]	79.5
cyanomethyl	N#CCC(C=O)Cc1ccccc1	N#CC[C](C=O)Cc1ccccc1 + [H]	88.4
tert-butyl	CC(C)(C)C(C=O)Cc1ccccc1	CC(C)(C)[C](C=O)Cc1ccccc1 + [H]	87.5
4-fluorophenyl	O=CC(Cc1ccccc1)c1ccc(F)cc1	O=C[C](Cc1ccccc1)c1ccc(F)cc1 + [H]	83.0
methoxymethyl	COCC(C=O)Cc1ccccc1	COC[C](C=O)Cc1ccccc1 + [H]	88.4

Hydrogenation of the C=O bond with [H][H]:

substituent	molecule	product	reaction enthalpy (kcal/mol)
amino	NCC(=O)c1cccc(CO)c1	NCC(O)c1cccc(CO)c1	-14.6
acetoxy	CC(=O)OCC(=O)c1cccc(CO)c1	CC(=O)OCC(O)c1cccc(CO)c1	-14.8
carboxy	O=C(O)CC(=O)c1cccc(CO)c1	O=C(O)CC(O)c1cccc(CO)c1	-16.2
bromo	O=C(CBr)c1cccc(CO)c1	OCc1cccc(C(O)CBr)c1	-16.4
methoxy	COCC(=O)c1cccc(CO)c1	COCC(O)c1cccc(CO)c1	-16.7
trifluoromethyl	O=C(CC(F)(F)F)c1cccc(CO)c1	OCc1cccc(C(O)CC(F)(F)F)c1	-15.6
tert-butyl	CC(C)(C)CC(=O)c1cccc(CO)c1	CC(C)(C)CC(O)c1cccc(CO)c1	-11.7
methylsulfonyl	CS(=O)(=O)CC(=O)c1cccc(CO)c1	CS(=O)(=O)CC(O)c1cccc(CO)c1	-15.0

Proton affinity:

substituent	molecule	product	proton affinity (kcal/mol)
carboxy	NCCNC(=O)c1cccc(C(=O)O)c1	NCCNC(=[OH+])c1cccc(C(=O)O)c1	220.4
hydroxymethyl	NCCNC(=O)c1cccc(CO)c1	NCCNC(=[OH+])c1cccc(CO)c1	226.7
vinyl	C=Cc1cccc(C(=O)NCCN)c1	C=Cc1cccc(C(=[OH+])NCCN)c1	224.4
cyclopropyl	NCCNC(=O)c1cccc(C2CC2)c1	NCCNC(=[OH+])c1cccc(C2CC2)c1	226.6
ethyl	CCc1cccc(C(=O)NCCN)c1	CCc1cccc(C(=[OH+])NCCN)c1	226.1
methoxy	COc1cccc(C(=O)NCCN)c1	COc1cccc(C(=[OH+])NCCN)c1	225.8
acetyl	CC(=O)c1cccc(C(=O)NCCN)c1	CC(=O)c1cccc(C(=[OH+])NCCN)c1	222.5
amino	NCCNC(=O)c1cccc(N)c1	NCCNC(=[OH+])c1cccc(N)c1	235.1